# Proton affinities (computed, isolated molecules, 298.15 K, ±2 kJ/mol)

## O=[N+]([O-])c1cc(Br)n[nH]1

ion formed,atom,proton affinity (kJ/mol)
O=[N+]([O-])c1cc(Br)[nH+][nH]1,N,814.5

## O=[N+]([O-])c1cc(C2CC2)[nH]n1

ion formed,atom,proton affinity (kJ/mol)
O=[N+]([O-])c1cc(C2CC2)[nH][nH+]1,N,863.4

## O=[N+]([O-])c1cc(C2CC2)n[nH]1

ion formed,atom,proton affinity (kJ/mol)
O=[N+]([O-])c1cc(C2CC2)[nH+][nH]1,N,860.8

## O=[N+]([O-])c1cc(CO)n[nH]1

ion formed,atom,proton affinity (kJ/mol)
O=[N+]([O-])c1cc(CO)[nH+][nH]1,N,861.8
O=[N+]([O-])c1cc(C[OH2+])n[nH]1,O,787.0

## O=[N+]([O-])c1cc(Cc2ccccc2)[nH]n1

ion formed,atom,proton affinity (kJ/mol)
O=[N+]([O-])c1cc(Cc2ccccc2)[nH][nH+]1,N,870.8

## O=[N+]([O-])c1cc(Cc2ccccc2)n[nH]1

ion formed,atom,proton affinity (kJ/mol)
O=[N+]([O-])c1cc(Cc2ccccc2)[nH+][nH]1,N,873.0

## O=[N+]([O-])c1cc(Cl)n[nH]1

ion formed,atom,proton affinity (kJ/mol)
O=[N+]([O-])c1cc(Cl)[nH+][nH]1,N,808.9

## O=[N+]([O-])c1cc([N+](=O)[O-])[nH]n1

ion formed,atom,proton affinity (kJ/mol)
O=[N+]([O-])c1cc([N+](=O)[O-])[nH+][nH]1,N,766.6